Conformers of CO/C=N/OC(=O)CCOC (computed, gas phase, atoms numbered as in the SMILES, hydrogens last, ±0.1 kcal/mol)

conformer	shape	energy above the lowest (kcal/mol)
1	C1-O2-C3-N4 -1°; C3-N4-O5-C6 -172°; N4-O5-C6-O7 3°; O5-C6-C8-C9 -145°; C6-C8-C9-O10 70°	0.00
2	C1-O2-C3-N4 0°; C3-N4-O5-C6 167°; N4-O5-C6-O7 -4°; O5-C6-C8-C9 172°; C6-C8-C9-O10 180°	0.25
3	C1-O2-C3-N4 0°; C3-N4-O5-C6 154°; N4-O5-C6-O7 -6°; O5-C6-C8-C9 172°; C6-C8-C9-O10 -180°	0.33
4	C1-O2-C3-N4 0°; C3-N4-O5-C6 -180°; N4-O5-C6-O7 180°; O5-C6-C8-C9 -180°; C6-C8-C9-O10 -180°	0.67